Geometry (computed, gas phase, Å, at the energy minimum)

33
C13H20
H -2.756 -4.009 -1.980
H -0.431 -2.251 -2.439
H 1.953 1.664 -1.393
C -3.260 -1.942 -1.196
C -0.205 0.901 2.484
H -0.470 1.271 3.462
H 2.425 2.875 -0.182
H -1.457 -1.014 0.884
C 2.380 1.807 -0.403
H 3.409 -0.095 1.833
H 4.633 1.699 -0.160
H 1.032 2.675 2.026
H -1.308 1.509 -0.824
C -1.221 0.903 0.075
C -2.578 -2.949 -2.145
C 3.170 0.850 1.350
C 3.720 1.115 -0.068
C 1.744 1.038 0.779
C -1.970 -1.083 -1.245
H -4.191 -1.476 -1.508
H 3.832 0.187 -0.627
C 0.717 1.720 1.621
C -1.526 -0.394 -0.006
H 3.421 1.669 2.025
H -0.828 -2.898 -0.834
H -2.027 -0.375 -2.074
C -0.759 1.618 1.286
H -3.389 -2.368 -0.200
C -1.221 -2.363 -1.700
H -0.096 -0.172 2.418
H 1.362 0.080 0.423
H -2.786 -2.711 -3.187
H -1.320 2.519 1.505
SMILES: C(=C\[C@H]1C[C@H]1C1CCC1)/C1CCC1

33
C13H20
C -1.819 2.791 2.209
C 0.264 -3.584 -1.368
H -2.077 4.590 -0.310
C 0.987 -1.283 -0.338
C 1.891 -0.082 -0.390
H -0.578 4.503 0.637
H 2.789 -0.164 -0.986
H -2.561 2.210 0.247
C -0.556 0.774 -0.645
H 3.213 -3.667 -0.386
H -3.405 4.239 1.795
C 2.128 -3.645 -0.303
C 0.577 -0.054 -1.116
H 1.822 -4.978 -2.009
H 0.501 2.121 0.561
H 1.850 -3.644 0.751
H -0.216 -3.554 -2.344
H -0.503 -3.568 -0.592
H -2.034 5.013 2.608
H 0.980 -5.583 -0.572
H 0.457 -1.429 0.597
H 1.894 -2.284 -1.981
C -2.324 4.221 1.922
C 1.360 -2.536 -1.061
C -1.636 2.595 0.681
C -1.603 4.140 0.560
H 1.991 0.514 0.504
H 0.634 -0.177 -2.192
H -1.537 0.486 -1.015
C 1.308 -4.688 -1.094
H -0.848 2.812 2.705
H -2.474 2.099 2.734
C -0.473 1.810 0.193
SMILES: C(=C\[C@H]1C[C@@H]1C1CCC1)/C1CCC1

33
C15H18
H -2.757 1.976 0.684
C 1.503 -3.884 2.131
H -0.442 2.631 -0.047
C -0.528 2.072 -0.981
C -1.513 0.958 -0.834
C 0.287 -0.326 2.099
H 1.808 -4.618 2.863
H 0.462 -1.233 -0.475
H -3.626 0.638 -0.198
H -1.202 3.997 -1.985
C 1.131 -3.245 -0.156
H 0.845 0.905 -2.208
C -0.675 3.062 -2.161
C -1.551 0.136 0.444
H 1.156 -3.479 -1.211
H 1.823 -5.186 0.452
H -1.683 0.390 -1.742
H -1.739 -0.920 0.303
C -2.682 1.070 0.098
C 0.697 -1.653 1.619
C 0.866 3.089 -2.264
C 0.729 -1.981 0.259
H 1.676 1.559 -0.781
H 0.799 0.027 2.988
H -0.821 1.428 2.050
C 1.512 -4.204 0.777
C -0.661 0.467 1.574
H 1.286 3.887 -1.652
C 1.107 -2.619 2.544
H 1.106 -2.372 3.598
H -1.114 2.560 -3.024
H 1.312 3.129 -3.254
C 0.888 1.742 -1.509
SMILES: C(=C/[C@H]1C[C@H]1C1CCC1)/c1ccccc1

33
C15H18
H -2.653 -2.157 -2.520
H -2.464 0.311 0.261
H 3.157 -1.429 1.430
H 2.331 -2.126 -0.655
H 3.289 2.747 3.758
C 0.969 -0.485 -1.084
H -0.775 2.215 2.520
C -2.508 -0.513 -0.450
C 2.386 -0.825 0.967
C -1.559 -0.473 -1.673
C -0.258 -1.204 -1.607
H 0.686 -0.049 -3.246
H -2.393 -1.455 0.087
H -4.067 0.425 -1.663
C 2.541 2.202 3.199
H -4.537 -1.213 -1.176
H 1.494 -1.648 -2.903
H 0.819 0.559 -0.846
C 0.261 1.906 2.499
C 1.963 0.362 1.727
C -2.713 -1.068 -2.515
H 0.928 3.496 3.781
C 2.907 1.077 2.471
H -0.123 0.215 1.238
C 1.216 2.623 3.212
H 3.939 0.750 2.465
C 0.857 -0.852 -2.543
H -0.334 -2.249 -1.328
C 1.933 -1.207 -0.237
H -2.840 -0.713 -3.535
H -1.384 0.565 -1.968
C -3.697 -0.572 -1.433
C 0.630 0.784 1.766
SMILES: C(=C/[C@H]1C[C@@H]1C1CCC1)/c1ccccc1